Calculated heats of reaction (isolated molecules, 298.15 K, machine-learned potential, ±4 kJ/mol):

| reaction | heat of reaction (kJ/mol) | ΔG (kJ/mol) |
| --- | --- | --- |
| O=C(OCc1ccccc1)c1cccc(Cl)c1 + chlorine (ClCl) = O=C(OCc1ccc(Cl)cc1)c1cccc(Cl)c1 + hydrogen chloride (Cl) | -122 | -120 |
| O=C(OCc1ccccc1)c1cccc(O)c1 + nitric acid (O[N+](=O)[O-]) = O=C(OCc1cccc([N+](=O)[O-])c1)c1cccc(O)c1 + water (O) | -127 | -119 |